Computed enthalpies of isomers (isolated molecules, 298.15 K, machine-learned potential, ±0.19 kcal/mol):

C5H13NSi

isomer,relative enthalpy (kcal/mol)
CN(C)/C=C/C[SiH3],0.0
CN(C)/C=C\C[SiH3],3.0

C13H20N4S

isomer,relative enthalpy (kcal/mol)
C(=N\[C@]12CCNC[C@@H]1CCCCN2)/c1cscn1,0.0
C(=N\[C@]12CCNC[C@H]1CCCCN2)/c1cscn1,2.3
C(=N/[C@]12CCNC[C@H]1CCCCN2)/c1cscn1,6.6
C(=N/[C@]12CCNC[C@@H]1CCCCN2)/c1cscn1,7.0

C5H8N2OS

isomer,relative enthalpy (kcal/mol)
CS/C=C/C=N/C(N)=O,0.0
CS/C=C/C=N\C(N)=O,1.1
CS/C=C\C=N\C(N)=O,1.4
CS/C=C\C=N/C(N)=O,4.7